## Computed enthalpies of homolysis of O=C(O)CC=NC(=O)Cc1ccccc1 (isolated molecules, 298.15 K, ±0.03 eV)

{"bond": "C-C", "radicals_formed": "O=[C]N=CCC(=O)O + benzyl radical, [CH2]c1ccccc1", "enthalpy_of_homolysis_ev": 2.666}
{"bond": "C-N", "radicals_formed": "[N]=CCC(=O)O + O=[C]Cc1ccccc1", "enthalpy_of_homolysis_ev": 3.405}
{"bond": "C-C", "radicals_formed": "O=[C]O + [CH2]C=NC(=O)Cc1ccccc1", "enthalpy_of_homolysis_ev": 3.517}
{"bond": "C-H", "radicals_formed": "O=C(O)CC=NC(=O)[CH]c1ccccc1 + hydrogen atom, [H]", "enthalpy_of_homolysis_ev": 3.702}
{"bond": "C-H", "radicals_formed": "O=C(O)[CH]C=NC(=O)Cc1ccccc1 + hydrogen atom, [H]", "enthalpy_of_homolysis_ev": 3.801}
{"bond": "C-C", "radicals_formed": "[CH2]C(=O)O + [CH]=NC(=O)Cc1ccccc1", "enthalpy_of_homolysis_ev": 3.825}
{"bond": "C-C", "radicals_formed": "[CH2]C(=O)N=CCC(=O)O + phenyl radical, [c]1ccccc1", "enthalpy_of_homolysis_ev": 4.291}
{"bond": "C-H", "radicals_formed": "O=C(O)C[C]=NC(=O)Cc1ccccc1 + hydrogen atom, [H]", "enthalpy_of_homolysis_ev": 4.330}
{"bond": "C-O", "radicals_formed": "O=[C]CC=NC(=O)Cc1ccccc1 + hydroxyl radical, [OH]", "enthalpy_of_homolysis_ev": 4.764}
{"bond": "O-H", "radicals_formed": "[O]C(=O)CC=NC(=O)Cc1ccccc1 + hydrogen atom, [H]", "enthalpy_of_homolysis_ev": 4.796}
{"bond": "C-H", "radicals_formed": "O=C(O)CC=NC(=O)Cc1c[c]ccc1 + hydrogen atom, [H]", "enthalpy_of_homolysis_ev": 4.892}
{"bond": "C-H", "radicals_formed": "O=C(O)CC=NC(=O)Cc1cc[c]cc1 + hydrogen atom, [H]", "enthalpy_of_homolysis_ev": 4.896}
{"bond": "C-H", "radicals_formed": "O=C(O)CC=NC(=O)Cc1[c]cccc1 + hydrogen atom, [H]", "enthalpy_of_homolysis_ev": 4.911}